## Computed conformers of C=CO[C@H](N)/C=C/C(C)(C)C (isolated molecules, atoms numbered as in the SMILES, hydrogens last, ±0.4 kJ/mol)

conformer: shape | ΔE (kJ/mol)
1: C1-C2-O3-C4 -1°; C2-O3-C4-N5 -74°; O3-C4-N5-H16 57°; O3-C4-C6-C7 -1°; C6-C7-C8-C9 1° | 0.00
2: C1-C2-O3-C4 -3°; C2-O3-C4-N5 -158°; O3-C4-N5-H16 -61°; O3-C4-C6-C7 144°; C6-C7-C8-C9 -121° | 0.85
3: C1-C2-O3-C4 -2°; C2-O3-C4-N5 -160°; O3-C4-N5-H16 -65°; O3-C4-C6-C7 -126°; C6-C7-C8-C9 -2° | 2.95
4: C1-C2-O3-C4 -2°; C2-O3-C4-N5 -74°; O3-C4-N5-H16 -65°; O3-C4-C6-C7 -120°; C6-C7-C8-C9 -122° | 3.15
5: C1-C2-O3-C4 156°; C2-O3-C4-N5 -72°; O3-C4-N5-H16 -58°; O3-C4-C6-C7 141°; C6-C7-C8-C9 -123° | 3.97